Calculated reaction thermochemistry (gas phase, 298.15 K, machine-learned potential, ±3 kJ/mol)

reaction	ΔH (kJ/mol)	Gibbs energy of reaction (kJ/mol)
O=C1NC(=O)C(CF)C1Cl + hydrogen chloride (Cl) → O=C1CC(CF)C(=O)N1 + chlorine (ClCl)	103	100
CC1CC(=O)NC1=O + fluoromethane (CF) → O=C1CC(CF)C(=O)N1 + methane (C)	-21	-15
O=C1CC(Cl)(CF)C(=O)N1 + hydrogen chloride (Cl) → O=C1CC(CF)C(=O)N1 + chlorine (ClCl)	111	108
CSC1CSCC(Cl)C1F + hydrogen chloride (Cl) → CSC1CSCCC1F + chlorine (ClCl)	122	119
CSC1CS(=O)CCC1F + water (O) → CSC1CSCCC1F + hydrogen peroxide (OO)	221	215
CS(=O)C1CSCCC1F + water (O) → CSC1CSCCC1F + hydrogen peroxide (OO)	215	208
CSC1CSC(Cl)CC1F + hydrogen chloride (Cl) → CSC1CSCCC1F + chlorine (ClCl)	115	112
CCN(C)C(Cl)CC(=O)O → CCN(C)C=CC(=O)O + hydrogen chloride (Cl)	33	-13
CCN(C)C1CC=CCC1C(=O)O → CCN(C)C=CC(=O)O + 1,3-butadiene (C=CC=C)	119	52
CCN(C)CC(Br)C(=O)O → CCN(C)C=CC(=O)O + hydrogen bromide (Br)	4	-42
CC(Cl)N(C)C=CC(=O)O + hydrogen chloride (Cl) → CCN(C)C=CC(=O)O + chlorine (ClCl)	135	130
C#Cc1nc(CCCl)cs1 + hydrogen chloride (Cl) → C#Cc1nc(CC)cs1 + chlorine (ClCl)	121	117
C#Cc1nc(C)cs1 + ethane (CC) → C#Cc1nc(CC)cs1 + methane (C)	-11	-8
C#Cc1nc(CC)c(Cl)s1 + hydrogen chloride (Cl) → C#Cc1nc(CC)cs1 + chlorine (ClCl)	104	102
C=Cc1nc(CC)cs1 → C#Cc1nc(CC)cs1 + hydrogen ([H][H])	187	151
O=C(O)C[N+](=O)[O-] + OCS → O=C(C[N+](=O)[O-])OCS + water (O)	-14	-7
O=C(OCS)C(Cl)[N+](=O)[O-] + hydrogen chloride (Cl) → O=C(C[N+](=O)[O-])OCS + chlorine (ClCl)	88	85
NCC(=O)OCS + 2 water (O) → O=C(C[N+](=O)[O-])OCS + 3 hydrogen ([H][H])	460	447
CC(=O)OCS + nitromethane (C[N+](=O)[O-]) → O=C(C[N+](=O)[O-])OCS + methane (C)	13	26